Heats of reaction, computed (isolated molecules, 298.15 K, ±0.03 eV):

reaction	reaction enthalpy (eV)	ΔG (eV)
C1CC(C2CO2)=NN1 + chlorine, ClCl ⇌ ClC1OC1C1=NNCC1 + hydrogen chloride, Cl	-1.380	-1.338
C#CC1CNC1=O + chlorine, ClCl ⇌ C#CC1(Cl)CNC1=O + hydrogen chloride, Cl	-1.083	-1.059
C=CCCC(C)[N+](=O)[O-] + hydrogen bromide, Br ⇌ CC(CCCCBr)[N+](=O)[O-]	-0.716	-0.241